**Calculated reaction energies (isolated molecules, 298.15 K, ±3 kJ/mol)**

| reaction | type | reaction enthalpy (kJ/mol) |
| --- | --- | --- |
| C=CC1(OC)CCC1Cl + hydrogen, [H][H] → C=CC(CCCCl)OC | opening of the four-membered ring with hydrogen | -124 |
| C=CC1(OC)CCC1Cl + chlorine, ClCl → C=CC1(OC)CCC1(Cl)Cl + hydrogen chloride, Cl | chlorination of a saturated carbon | -110 |
| C=CC1(OC)CCC1Cl + methane, C → ethylene, C=C + COC1(C)CCC1Cl | exchange of groups with methane | 14 |
| C=CC1(OC)CCC1Cl + chlorine, ClCl → C=CC1(OCCl)CCC1Cl + hydrogen chloride, Cl | chlorination of a saturated carbon | -131 |
| C=CC1(OC)CCC1Cl + hydrogen bromide, Br → COC1(C(C)Br)CCC1Cl | addition of hydrogen bromide to the C=C bond | -69 |
| C=CC1(OC)CCC1Cl → C=CC1(OC)C=CC1 + hydrogen chloride, Cl | loss of hydrogen chloride | 89 |
| C=CC1(OC)CCC1Cl + hydrogen chloride, Cl → COC1(CCCl)CCC1Cl | addition of hydrogen chloride to the C=C bond | -67 |
| C=CC1(OC)CCC1Cl + water, O → COC1(CCO)CCC1Cl | addition of water to the C=C bond | -39 |
| CCc1coc(C(C)=O)n1 + chlorine, ClCl → CCc1coc(C(=O)CCl)n1 + hydrogen chloride, Cl | chlorination of a saturated carbon | -99 |
| CCc1coc(C(C)=O)n1 + hydrogen, [H][H] → CCc1coc(C(C)O)n1 | hydrogenation of the C=O bond | -67 |
| CCc1coc(C(C)=O)n1 + hydrogen cyanide, C#N → CCc1coc(C(C)(O)C#N)n1 | addition of hydrogen cyanide to the carbonyl group | -39 |
| CCc1coc(C(C)=O)n1 + methanol, CO → CCc1coc(C(C)(O)OC)n1 | addition of methanol to the carbonyl group | -40 |
| CCc1coc(C(C)=O)n1 + water, O → CCc1coc(C(C)(O)O)n1 | hydration of the carbonyl group | -20 |
| CCc1coc(C(C)=O)n1 + methane, C → acetaldehyde, CC=O + CCc1coc(C)n1 | exchange of groups with methane | 23 |
| CCc1coc(C(C)=O)n1 + chlorine, ClCl → CCc1nc(C(C)=O)oc1Cl + hydrogen chloride, Cl | chlorination of the aromatic ring | -108 |
| CCc1coc(C(C)=O)n1 + chlorine, ClCl → CC(=O)c1nc(C(C)Cl)co1 + hydrogen chloride, Cl | chlorination of a saturated carbon | -123 |
| C[Si](C)(C)NC(=O)NCO + water, O → C[Si](C)(C)NC(=O)O + NCO | hydrolysis of the C(=O)-N bond | 19 |
| C[Si](C)(C)NC(=O)NCO + water, O → C[Si](C)(C)N + O=C(O)NCO | hydrolysis of the C(=O)-N bond | 20 |
| C[Si](C)(C)NC(=O)NCO + chlorine, ClCl → C[Si](C)(CCl)NC(=O)NCO + hydrogen chloride, Cl | chlorination of a saturated carbon | -108 |
| C[Si](C)(C)NC(=O)NCO → C[Si](C)(C)NC(=O)NC=O + hydrogen, [H][H] | loss of hydrogen from the alcohol | 25 |
| C[Si](C)(C)NC(=O)NCO + chlorine, ClCl → C[Si](C)(C)NC(=O)NC(O)Cl + hydrogen chloride, Cl | chlorination of a saturated carbon | -134 |
| FC(F)(F)C1OCOO1 + methane, C → CC1OCOO1 + fluoroform, FC(F)F | exchange of groups with methane | -2 |
| FC(F)(F)C1OCOO1 + chlorine, ClCl → FC(F)(F)C1OOC(Cl)O1 + hydrogen chloride, Cl | chlorination of a saturated carbon | -130 |
| FC(F)(F)C1OCOO1 + chlorine, ClCl → FC(F)(F)C1(Cl)OCOO1 + hydrogen chloride, Cl | chlorination of a saturated carbon | -117 |
| O=[N+]([O-])c1ccc(C=CC=CC(F)(F)F)cc1 + methane, C → C=Cc1ccc([N+](=O)[O-])cc1 + CC=CC(F)(F)F | exchange of groups with methane | 34 |
| O=[N+]([O-])c1ccc(C=CC=CC(F)(F)F)cc1 + hydrogen chloride, Cl → O=[N+]([O-])c1ccc(C=CC(Cl)CC(F)(F)F)cc1 | addition of hydrogen chloride to the C=C bond | -46 |
| O=[N+]([O-])c1ccc(C=CC=CC(F)(F)F)cc1 + hydrogen chloride, Cl → O=[N+]([O-])c1ccc(C=CCC(Cl)C(F)(F)F)cc1 | addition of hydrogen chloride to the C=C bond | -35 |
| O=[N+]([O-])c1ccc(C=CC=CC(F)(F)F)cc1 + water, O → O=[N+]([O-])c1ccc(C=CCC(O)C(F)(F)F)cc1 | addition of water to the C=C bond | -27 |
| O=[N+]([O-])c1ccc(C=CC=CC(F)(F)F)cc1 + hydrogen bromide, Br → O=[N+]([O-])c1ccc(C(Br)CC=CC(F)(F)F)cc1 | addition of hydrogen bromide to the C=C bond | -38 |
| O=[N+]([O-])c1ccc(C=CC=CC(F)(F)F)cc1 + nitric acid, O[N+](=O)[O-] → O=[N+]([O-])c1ccc(C=CC=CC(F)(F)F)cc1[N+](=O)[O-] + water, O | nitration of the aromatic ring with nitric acid | -78 |
| O=[N+]([O-])c1ccc(C=CC=CC(F)(F)F)cc1 + nitric acid, O[N+](=O)[O-] → O=[N+]([O-])c1ccc(C=CC=CC(F)(F)F)c([N+](=O)[O-])c1 + water, O | nitration of the aromatic ring with nitric acid | -96 |
| O=[N+]([O-])c1ccc(C=CC=CC(F)(F)F)cc1 + chlorine, ClCl → O=[N+]([O-])c1ccc(C=CC=CC(F)(F)F)c(Cl)c1 + hydrogen chloride, Cl | chlorination of the aromatic ring | -114 |
| O=[N+]([O-])C(=S)Cc1ccc([N+](=O)[O-])cc1 + chlorine, ClCl → O=[N+]([O-])C(=S)C(Cl)c1ccc([N+](=O)[O-])cc1 + hydrogen chloride, Cl | chlorination of a saturated carbon | -99 |
| O=[N+]([O-])C(=S)Cc1ccc([N+](=O)[O-])cc1 + methane, C → CCc1ccc([N+](=O)[O-])cc1 + O=[N+]([O-])C=S | exchange of groups with methane | 31 |
| O=[N+]([O-])C(=S)Cc1ccc([N+](=O)[O-])cc1 + nitric acid, O[N+](=O)[O-] → O=[N+]([O-])C(=S)Cc1ccc([N+](=O)[O-])cc1[N+](=O)[O-] + water, O | nitration of the aromatic ring with nitric acid | -102 |
| O=[N+]([O-])C(=S)Cc1ccc([N+](=O)[O-])cc1 + methane, C → CC(=S)[N+](=O)[O-] + Cc1ccc([N+](=O)[O-])cc1 | exchange of groups with methane | 4 |
| O=[N+]([O-])C(=S)Cc1ccc([N+](=O)[O-])cc1 + 3 hydrogen, [H][H] → NC(=S)Cc1ccc([N+](=O)[O-])cc1 + 2 water, O | reduction of the nitro group with hydrogen | -539 |
| O=[N+]([O-])C(=S)Cc1ccc([N+](=O)[O-])cc1 + 3 hydrogen, [H][H] → Nc1ccc(CC(=S)[N+](=O)[O-])cc1 + 2 water, O | reduction of the nitro group with hydrogen | -465 |
| O=[N+]([O-])C(=S)Cc1ccc([N+](=O)[O-])cc1 + chlorine, ClCl → O=[N+]([O-])C(=S)Cc1ccc([N+](=O)[O-])c(Cl)c1 + hydrogen chloride, Cl | chlorination of the aromatic ring | -91 |
| O=[N+]([O-])C(=S)Cc1ccc([N+](=O)[O-])cc1 + nitric acid, O[N+](=O)[O-] → O=[N+]([O-])C(=S)Cc1ccc([N+](=O)[O-])c([N+](=O)[O-])c1 + water, O | nitration of the aromatic ring with nitric acid | -76 |
| C=Cc1cocc1C=O + chlorine, ClCl → C=Cc1c(C=O)coc1Cl + hydrogen chloride, Cl | chlorination of the aromatic ring | -111 |
| C=Cc1cocc1C=O + hydrogen peroxide, OO → C=Cc1cocc1C(=O)O + water, O | oxidation of the C(=O)-H group with hydrogen peroxide | -366 |
| C=Cc1cocc1C=O + methane, C → ethylene, C=C + Cc1cocc1C=O | exchange of groups with methane | 22 |
| C=Cc1cocc1C=O + hydrogen, [H][H] → CCc1cocc1C=O | hydrogenation of the C=C bond | -125 |
| C=Cc1cocc1C=O + hydrogen chloride, Cl → O=Cc1cocc1CCCl | addition of hydrogen chloride to the C=C bond | -63 |
| C=Cc1cocc1C=O + nitric acid, O[N+](=O)[O-] → C=Cc1c(C=O)coc1[N+](=O)[O-] + water, O | nitration of the aromatic ring with nitric acid | -94 |
| C=Cc1cocc1C=O + methane, C → C=Cc1cocc1C + formaldehyde, C=O | exchange of groups with methane | 46 |
| C=Cc1cocc1C=O + 1,3-butadiene, C=CC=C → O=Cc1cocc1C1CC=CCC1 | Diels-Alder reaction with 1,3-butadiene | -164 |